# Calculated bonds broken and formed (isolated molecules, 298.15 K, bond dissociation enthalpies in kJ/mol, from a machine-learned potential, ±2 kJ/mol)

O=[N+]([O-])c1ccoc1 + C (methane) -> Cc1cocc1[N+](=O)[O-] + [H][H] (hydrogen); broken C-H in O=[N+]([O-])c1ccoc1 513, C-H in C (methane) 438; formed C-C in Cc1cocc1[N+](=O)[O-] 477, H-H in [H][H] (hydrogen) 435; ΔH 951 - 912 = 39 kJ/mol